Effects of one substituent, computed (gas phase, 298.15 K, ±0.5 kcal/mol)

Bond dissociation enthalpy

substituent: molecule | product | bond dissociation enthalpy (kcal/mol)
- hydroxymethyl: C=C(C)C(CO)CCO | C=C(C)C([CH]CO)CO + [H] | 99.9
- ethyl: C=C(C)C(CO)CCC | C=C(C)C([CH]CC)CO + [H] | 99.1
- methoxymethyl: C=C(C)C(CO)CCOC | C=C(C)C([CH]COC)CO + [H] | 98.8
- cyanomethyl: C=C(C)C(CO)CCC#N | C=C(C)C([CH]CC#N)CO + [H] | 100.3
- H: C=C(C)C(C)CO | [CH2]C(CO)C(=C)C + [H] | 102.0
- trimethylsilyl: C=C(C)C(CO)C[Si](C)(C)C | C=C(C)C([CH][Si](C)(C)C)CO + [H] | 97.5

substituent: molecule | product | bond dissociation enthalpy (kcal/mol)
- 4-pyridyl: Fc1ccc(-c2ccncc2)s1 | Fc1c[c]c(-c2ccncc2)s1 + [H] | 115.0
- methoxycarbonyl: COC(=O)c1ccc(F)s1 | COC(=O)c1[c]cc(F)s1 + [H] | 116.8
- cyclopropyl: Fc1ccc(C2CC2)s1 | Fc1c[c]c(C2CC2)s1 + [H] | 115.4
- H: 2-fluorothiophene, Fc1cccs1 | Fc1c[c]cs1 + [H] | 115.4
- hydroxymethyl: OCc1ccc(F)s1 | OCc1[c]cc(F)s1 + [H] | 115.4
- benzyl: Fc1ccc(Cc2ccccc2)s1 | Fc1c[c]c(Cc2ccccc2)s1 + [H] | 115.3
- cyano: N#Cc1ccc(F)s1 | N#Cc1[c]cc(F)s1 + [H] | 117.1
- nitro: O=[N+]([O-])c1ccc(F)s1 | O=[N+]([O-])c1[c]cc(F)s1 + [H] | 118.6
- methoxymethyl: COCc1ccc(F)s1 | COCc1[c]cc(F)s1 + [H] | 115.4
- acetoxy: CC(=O)Oc1ccc(F)s1 | CC(=O)Oc1[c]cc(F)s1 + [H] | 116.1
- fluoro: Fc1ccc(F)s1 | Fc1[c]cc(F)s1 + [H] | 117.9

Hydrogenation of the C=O bond with [H][H]

substituent: molecule | product | reaction enthalpy (kcal/mol)
- H: C=C(C)CC(=O)CCO | C=C(C)CC(O)CCO | -13.8
- phenyl: C=C(C)CC(=O)CC(O)c1ccccc1 | C=C(C)CC(O)CC(O)c1ccccc1 | -13.5
- methoxy: C=C(C)CC(=O)CC(O)OC | C=C(C)CC(O)CC(O)OC | -14.0
- cyclopropyl: C=C(C)CC(=O)CC(O)C1CC1 | C=C(C)CC(O)CC(O)C1CC1 | -13.0
- hydroxymethyl: C=C(C)CC(=O)CC(O)CO | C=C(C)CC(O)CC(O)CO | -14.2
- 4-cyanophenyl: C=C(C)CC(=O)CC(O)c1ccc(C#N)cc1 | C=C(C)CC(O)CC(O)c1ccc(C#N)cc1 | -14.0